Conformers, computed (isolated molecules, atoms numbered as in the SMILES, hydrogens last, from a machine-learned potential, ±0.4 kJ/mol):

C/N=C(/CB(O)O)C1CC1

conformer  shape                                                                                                                    ΔE (kJ/mol)
1          N2-C3-C4-B5 16°; C3-C4-B5-O6 -11°; C4-B5-O6-H16 1°; C4-B5-O7-H17 179°; N2-C3-C8-C9 160°; hydrogen bond O6-H···N2 1.80 Å  0.00
2          N2-C3-C4-B5 15°; C3-C4-B5-O6 -12°; C4-B5-O6-H16 2°; C4-B5-O7-H17 -1°; N2-C3-C8-C9 159°; hydrogen bond O6-H···N2 1.81 Å   13.93

C/N=C(\CB(O)O)C1CC1

conformer  shape                                                                                       ΔE (kJ/mol)
1          N2-C3-C4-B5 99°; C3-C4-B5-O6 24°; C4-B5-O6-H16 -1°; C4-B5-O7-H17 -178°; N2-C3-C8-C9 17°     0.00
2          N2-C3-C4-B5 -84°; C3-C4-B5-O6 -172°; C4-B5-O6-H16 -179°; C4-B5-O7-H17 -1°; N2-C3-C8-C9 27°  0.61
3          N2-C3-C4-B5 -83°; C3-C4-B5-O6 -172°; C4-B5-O6-H16 1°; C4-B5-O7-H17 -1°; N2-C3-C8-C9 27°     10.11

C/N=C(/CB(O)O)OC

conformer  shape                                                                                                                   ΔE (kJ/mol)
1          N2-C3-C4-B5 -2°; C3-C4-B5-O6 1°; C4-B5-O6-H15 0°; C4-B5-O7-H16 -180°; N2-C3-O8-C9 180°; hydrogen bond O6-H···N2 1.79 Å  0.00
2          N2-C3-C4-B5 1°; C3-C4-B5-O6 -1°; C4-B5-O6-H15 0°; C4-B5-O7-H16 0°; N2-C3-O8-C9 -178°; hydrogen bond O6-H···N2 1.80 Å    15.26
3          N2-C3-C4-B5 97°; C3-C4-B5-O6 19°; C4-B5-O6-H15 -178°; C4-B5-O7-H16 -179°; N2-C3-O8-C9 177°                              45.73

19
C/N=C(/CB(O)O)OC conformer 1, 0.00 kJ/mol
C -0.54 -2.50 0.60
N 0.11 -1.20 0.73
C -0.19 -0.30 -0.11
C 0.41 1.07 -0.06
B 1.43 1.34 1.14
O 1.76 0.42 2.06
O 1.96 2.60 1.18
O -1.09 -0.59 -1.09
C -1.45 0.40 -2.04
H -0.12 -3.18 1.34
H -0.39 -2.92 -0.40
H -1.61 -2.42 0.77
H -0.38 1.82 -0.01
H 0.93 1.27 -1.00
H 1.27 -0.41 1.83
H 2.56 2.69 1.92
H -0.58 0.74 -2.61
H -2.16 -0.07 -2.70
H -1.92 1.26 -1.56

19
C/N=C(/CB(O)O)OC conformer 2, 15.26 kJ/mol
C -0.64 -1.99 -1.65
N -0.92 -0.90 -0.73
C 0.07 -0.26 -0.24
C -0.11 0.88 0.71
B -1.62 1.24 1.11
O -2.68 0.60 0.62
O -1.85 2.26 2.00
O 1.33 -0.63 -0.61
C 2.45 0.04 -0.04
H -1.58 -2.44 -1.95
H -0.01 -2.75 -1.18
H -0.12 -1.64 -2.54
H 0.36 1.77 0.29
H 0.45 0.67 1.63
H -2.35 -0.10 0.01
H -1.05 2.68 2.31
H 2.49 -0.10 1.04
H 3.32 -0.42 -0.50
H 2.44 1.10 -0.28

19
C/N=C(/CB(O)O)OC conformer 3, 45.73 kJ/mol
C -0.21 1.65 -2.40
N -0.95 1.01 -1.31
C -0.28 0.68 -0.29
C -0.96 -0.02 0.85
B -0.82 -1.59 0.84
O 0.18 -2.16 0.09
O -1.70 -2.30 1.59
O 1.06 0.92 -0.23
C 1.78 0.60 0.95
H 0.53 0.96 -2.82
H -0.91 1.93 -3.18
H 0.33 2.53 -2.06
H -2.02 0.22 0.78
H -0.62 0.36 1.82
H 0.20 -3.12 0.09
H -1.59 -3.25 1.58
H 1.44 1.20 1.79
H 2.81 0.85 0.73
H 1.71 -0.46 1.18

C/N=C(\CB(O)O)OC

conformer  shape                                                                                      ΔE (kJ/mol)
1          N2-C3-C4-B5 118°; C3-C4-B5-O6 -146°; C4-B5-O6-H15 -178°; C4-B5-O7-H16 -2°; N2-C3-O8-C9 1°  0.00
2          N2-C3-C4-B5 -118°; C3-C4-B5-O6 145°; C4-B5-O6-H15 178°; C4-B5-O7-H16 2°; N2-C3-O8-C9 -1°   0.11
3          N2-C3-C4-B5 -115°; C3-C4-B5-O6 -38°; C4-B5-O6-H15 2°; C4-B5-O7-H16 -2°; N2-C3-O8-C9 -1°    11.61

19
C/N=C(\CB(O)O)OC conformer 1, 0.00 kJ/mol
C -0.96 -2.27 -0.13
N 0.27 -1.54 0.11
C 0.33 -0.33 -0.25
C -0.71 0.54 -0.88
B -1.12 1.80 0.00
O -2.41 2.22 -0.05
O -0.22 2.47 0.77
O 1.47 0.39 -0.03
C 2.54 -0.33 0.58
H -0.83 -3.28 0.25
H -1.20 -2.34 -1.19
H -1.81 -1.82 0.39
H -1.59 -0.04 -1.15
H -0.29 0.94 -1.81
H -2.54 3.01 0.49
H 0.64 2.05 0.71
H 3.35 0.39 0.67
H 2.24 -0.70 1.55
H 2.84 -1.16 -0.05

19
C/N=C(\CB(O)O)OC conformer 2, 0.11 kJ/mol
C -0.32 -1.79 1.67
N 0.30 -0.50 1.45
C -0.08 0.20 0.47
C -1.12 -0.08 -0.57
B -0.54 -0.13 -2.05
O -1.10 -1.01 -2.92
O 0.47 0.68 -2.47
O 0.50 1.42 0.24
C 1.51 1.80 1.17
H -1.34 -1.67 2.04
H 0.25 -2.33 2.42
H -0.36 -2.40 0.77
H -1.67 -0.98 -0.34
H -1.83 0.75 -0.55
H -0.70 -0.94 -3.79
H 0.77 1.24 -1.74
H 1.86 2.78 0.84
H 1.10 1.87 2.17
H 2.32 1.08 1.18

19
C/N=C(\CB(O)O)OC conformer 3, 11.61 kJ/mol
C 1.36 -0.22 -1.94
N 0.09 -0.61 -1.37
C -0.34 0.02 -0.36
C 0.29 1.14 0.41
B 0.66 0.74 1.91
O -0.13 -0.07 2.65
O 1.78 1.22 2.53
O -1.52 -0.34 0.21
C -2.22 -1.41 -0.43
H 1.62 -0.92 -2.73
H 2.17 -0.23 -1.21
H 1.32 0.78 -2.38
H -0.45 1.94 0.48
H 1.14 1.54 -0.13
H -0.89 -0.36 2.13
H 2.31 1.78 1.97
H -3.13 -1.55 0.15
H -2.44 -1.15 -1.46
H -1.61 -2.31 -0.42

C/N=C(/CB(O)O)c1ccc(C(F)(F)F)cc1

conformer  shape                                                                                                                  ΔE (kJ/mol)
1          N2-C3-C4-B5 0°; C3-C4-B5-O6 1°; C4-B5-O6-H23 0°; C4-B5-O7-H24 -180°; N2-C3-C8-C9 -64°; hydrogen bond O6-H···N2 1.83 Å  0.00
2          N2-C3-C4-B5 108°; C3-C4-B5-O6 47°; C4-B5-O6-H23 -1°; C4-B5-O7-H24 3°; N2-C3-C8-C9 120°                                 31.81
3          N2-C3-C4-B5 104°; C3-C4-B5-O6 172°; C4-B5-O6-H23 178°; C4-B5-O7-H24 -179°; N2-C3-C8-C9 -67°                            34.13